Computed tautomers (gas phase, 298.15 K, from a machine-learned potential, ±0.02 eV):

tautomer A,tautomer B,ΔH (A to B) (eV),ΔG (A to B) (eV),B at equilibrium (%)
C=C(O)Oc1cc(C#N)[nH]n1,CC(=O)Oc1cc(C#N)n[nH]1,-1.131,-1.131,>99
C=C(O)Oc1cc(C#N)n[nH]1,CC(=O)Oc1cc(C#N)n[nH]1,-1.205,-1.212,>99
CC(=O)Oc1cc(C#N)[nH]n1,CC(=O)Oc1cc(C#N)n[nH]1,-0.025,-0.013,62
C=C(O)OC1=CC(C(N)=O)N=N1,CC(=O)Oc1cc(C(N)=O)n[nH]1,-2.377,-2.392,>99
CC(=O)Oc1cc(C(N)=O)[nH]n1,CC(=O)Oc1cc(C(N)=O)n[nH]1,-0.006,0.018,33
C=C(O)Oc1cc(C(N)=O)n[nH]1,CC(=O)Oc1cc(C(N)=O)n[nH]1,-1.210,-1.215,>99
CC(=O)OC1=CC(C(=N)O)N=N1,CC(=O)Oc1cc(C(N)=O)n[nH]1,-1.817,-1.827,>99
CC(=O)Oc1cc(C2CC2)[nH]n1,CC(=O)Oc1cc(C2CC2)n[nH]1,0.007,0.022,30
C=C(O)Oc1cc(C2CC2)[nH]n1,CC(=O)Oc1cc(C2CC2)n[nH]1,-0.987,-1.015,>99
C=C(O)Oc1cc(C2CC2)n[nH]1,CC(=O)Oc1cc(C2CC2)n[nH]1,-1.190,-1.202,>99
C=C(O)OC1=CC(C=O)N=N1,CC(=O)Oc1cc(C=O)[nH]n1,-2.491,-2.489,>99
C=C(O)OC1=CC(=CO)N=N1,CC(=O)Oc1cc(C=O)[nH]n1,-2.076,-2.121,>99
CC(=O)OC1=CC(C=O)N=N1,CC(=O)Oc1cc(C=O)[nH]n1,-1.342,-1.320,>99
C=C(O)Oc1cc(C=O)n[nH]1,CC(=O)Oc1cc(C=O)[nH]n1,-1.236,-1.252,>99